# Tautomers (computed, isolated molecules, 298.15 K, ±0.4 kcal/mol)

tautomer A	tautomer B	ΔH (A to B) (kcal/mol)	ΔG (A to B) (kcal/mol)
O=c1cccc(Br)[nH]1	Oc1cccc(Br)n1	-3.1	-2.9
O=c1cccc(C(F)(F)F)[nH]1	Oc1cccc(C(F)(F)F)n1	-1.9	-1.7